## Computed conformers (isolated molecules, atoms numbered as in the SMILES, hydrogens last, ±0.4 kJ/mol)

### COC(=O)c1cc(Br)cc(CN)n1

conformer: shape | relative energy (kJ/mol)
1: C1-O2-C3-O4 0°; O2-C3-C5-C6 -179°; C9-C10-C11-N12 -141°; C10-C11-N12-H21 64° | 0.0
2: C1-O2-C3-O4 0°; O2-C3-C5-C6 179°; C9-C10-C11-N12 -19°; C10-C11-N12-H21 167° | 0.3
3: C1-O2-C3-O4 0°; O2-C3-C5-C6 -176°; C9-C10-C11-N12 133°; C10-C11-N12-H21 170° | 2.5
4: C1-O2-C3-O4 0°; O2-C3-C5-C6 -2°; C9-C10-C11-N12 -151°; C10-C11-N12-H21 -49° | 4.4
5: C1-O2-C3-O4 0°; O2-C3-C5-C6 -3°; C9-C10-C11-N12 -19°; C10-C11-N12-H21 165° | 4.6

### CSc1cc([C@](NO)([C@H]2CN[C@@H](CN)C2)[C@H](C#N)C(N)=O)sn1

1: C1-S2-C3-C4 -180°; C4-C5-C6-N7 -167°; C5-C6-N7-O8 -178°; C6-N7-O8-H29 91°; C5-C6-C9-C10 76°; hydrogen bond N7-H···O21 2.06 Å; hydrogen bond O8-H···N11 1.92 Å | 0.0
2: C1-S2-C3-C4 178°; C4-C5-C6-N7 -148°; C5-C6-N7-O8 -64°; C6-N7-O8-H29 133°; C5-C6-C9-C10 -70°; hydrogen bond N7-H···O21 2.09 Å | 39.5
3: C1-S2-C3-C4 180°; C4-C5-C6-N7 -151°; C5-C6-N7-O8 173°; C6-N7-O8-H29 123°; C5-C6-C9-C10 -179°; hydrogen bond N11-H···O21 2.11 Å; hydrogen bond N20-H···O8 2.24 Å | 39.8
4: C1-S2-C3-C4 -180°; C4-C5-C6-N7 -151°; C5-C6-N7-O8 -170°; C6-N7-O8-H29 -73°; C5-C6-C9-C10 -171°; hydrogen bond O8-H···O21 1.86 Å; hydrogen bond N20-H···N11 2.15 Å | 40.0
5: C1-S2-C3-C4 180°; C4-C5-C6-N7 -41°; C5-C6-N7-O8 -58°; C6-N7-O8-H29 119°; C5-C6-C9-C10 69° | 43.5

### CSc1cc([C@](NO)([C@H]2CN[C@@H](CN)C2)[C@@H](C#N)C(N)=O)sn1

1: C1-S2-C3-C4 -180°; C4-C5-C6-N7 -163°; C5-C6-N7-O8 72°; C6-N7-O8-H29 -113°; C5-C6-C9-C10 58°; hydrogen bond N7-H···O21 2.08 Å | 0.0
2: C1-S2-C3-C4 180°; C4-C5-C6-N7 153°; C5-C6-N7-O8 -164°; C6-N7-O8-H29 -88°; C5-C6-C9-C10 -62°; hydrogen bond O8-H···O21 1.90 Å | 12.2
3: C1-S2-C3-C4 179°; C4-C5-C6-N7 23°; C5-C6-N7-O8 -68°; C6-N7-O8-H29 -123°; C5-C6-C9-C10 -74°; hydrogen bond N7-H···O21 2.13 Å | 12.5
4: C1-S2-C3-C4 -179°; C4-C5-C6-N7 -17°; C5-C6-N7-O8 -67°; C6-N7-O8-H29 119°; C5-C6-C9-C10 -67° | 19.7
5: C1-S2-C3-C4 -178°; C4-C5-C6-N7 -33°; C5-C6-N7-O8 78°; C6-N7-O8-H29 -134°; C5-C6-C9-C10 67°; hydrogen bond N20-H···O8 2.11 Å | 19.9